## Isomers (computed, gas phase, 298.15 K, from a machine-learned potential, ±0.3 kcal/mol)

### C6H10N3O2PS

isomer: ΔH relative to the lowest isomer listed (kcal/mol)
CP(C)c1nsc([C@H](O)/C=N/O)n1: 0.0
CP(C)c1nsc([C@H](O)/C=N\O)n1: 0.2

### C2ClN5

N#Cn1nnc(Cl)n1: 0.0
N#Cn1nnnc1Cl: 0.8

### C13H19N3O

c1nncc(CO[C@H]2CC[C@H]3CCCC[C@@H]32)n1: 0.0
c1nncc(CO[C@H]2CC[C@@H]3CCCC[C@H]32)n1: 0.3
c1nncc(CO[C@H]2CC[C@@H]3CCCC[C@@H]32)n1: 0.6
c1nncc(CO[C@H]2CC[C@H]3CCCC[C@H]32)n1: 0.9